# Conformers, computed (gas phase, atoms numbered as in the SMILES, hydrogens last, machine-learned potential, ±0.1 kcal/mol)

## COCCC(=O)/N=C\NC(C)=O

{"conformer": "1", "shape": "C1-O2-C3-C4 -172°; O2-C3-C4-C5 65°; C3-C4-C5-O6 44°; C4-C5-N7-C8 81°; N7-C8-N9-C10 -179°; hydrogen bond N9-H···O2 1.95 Å", "energy_above_the_lowest_kcal_per_mol": 0.00}
{"conformer": "2", "shape": "C1-O2-C3-C4 -176°; O2-C3-C4-C5 58°; C3-C4-C5-O6 -130°; C4-C5-N7-C8 -168°; N7-C8-N9-C10 177°; hydrogen bond N9-H···O6 1.87 Å", "energy_above_the_lowest_kcal_per_mol": 0.28}
{"conformer": "3", "shape": "C1-O2-C3-C4 174°; O2-C3-C4-C5 -72°; C3-C4-C5-O6 -19°; C4-C5-N7-C8 -174°; N7-C8-N9-C10 178°; hydrogen bond N9-H···O6 1.87 Å", "energy_above_the_lowest_kcal_per_mol": 0.56}
{"conformer": "4", "shape": "C1-O2-C3-C4 -173°; O2-C3-C4-C5 71°; C3-C4-C5-O6 20°; C4-C5-N7-C8 172°; N7-C8-N9-C10 -177°; hydrogen bond N9-H···O6 1.87 Å", "energy_above_the_lowest_kcal_per_mol": 0.56}
{"conformer": "5", "shape": "C1-O2-C3-C4 179°; O2-C3-C4-C5 179°; C3-C4-C5-O6 115°; C4-C5-N7-C8 -178°; N7-C8-N9-C10 179°; hydrogen bond N9-H···O6 1.85 Å", "energy_above_the_lowest_kcal_per_mol": 1.38}

## COCCC(=O)/N=C/OC(C)=O

{"conformer": "1", "shape": "C1-O2-C3-C4 -174°; O2-C3-C4-C5 54°; C3-C4-C5-O6 -137°; C4-C5-N7-C8 -113°; N7-C8-O9-C10 -168°", "energy_above_the_lowest_kcal_per_mol": 0.00}
{"conformer": "2", "shape": "C1-O2-C3-C4 -173°; O2-C3-C4-C5 68°; C3-C4-C5-O6 36°; C4-C5-N7-C8 132°; N7-C8-O9-C10 175°", "energy_above_the_lowest_kcal_per_mol": 0.49}
{"conformer": "3", "shape": "C1-O2-C3-C4 174°; O2-C3-C4-C5 -70°; C3-C4-C5-O6 -31°; C4-C5-N7-C8 -133°; N7-C8-O9-C10 -175°", "energy_above_the_lowest_kcal_per_mol": 0.49}
{"conformer": "4", "shape": "C1-O2-C3-C4 179°; O2-C3-C4-C5 179°; C3-C4-C5-O6 5°; C4-C5-N7-C8 138°; N7-C8-O9-C10 176°", "energy_above_the_lowest_kcal_per_mol": 0.81}

## COCCC(=O)/N=C\OC(C)=O

{"conformer": "1", "shape": "C1-O2-C3-C4 178°; O2-C3-C4-C5 -63°; C3-C4-C5-O6 159°; C4-C5-N7-C8 104°; N7-C8-O9-C10 -147°", "energy_above_the_lowest_kcal_per_mol": 0.00}
{"conformer": "2", "shape": "C1-O2-C3-C4 -174°; O2-C3-C4-C5 72°; C3-C4-C5-O6 32°; C4-C5-N7-C8 96°; N7-C8-O9-C10 -176°", "energy_above_the_lowest_kcal_per_mol": 0.28}
{"conformer": "3", "shape": "C1-O2-C3-C4 -175°; O2-C3-C4-C5 73°; C3-C4-C5-O6 32°; C4-C5-N7-C8 93°; N7-C8-O9-C10 -172°", "energy_above_the_lowest_kcal_per_mol": 0.30}
{"conformer": "4", "shape": "C1-O2-C3-C4 65°; O2-C3-C4-C5 51°; C3-C4-C5-O6 -134°; C4-C5-N7-C8 -116°; N7-C8-O9-C10 171°", "energy_above_the_lowest_kcal_per_mol": 1.17}

## COCCC(=O)/N=C/S

{"conformer": "1", "shape": "C1-O2-C3-C4 177°; O2-C3-C4-C5 -57°; C3-C4-C5-O6 135°; C4-C5-N7-C8 137°; N7-C8-S9-H18 -2°", "energy_above_the_lowest_kcal_per_mol": 0.00}
{"conformer": "2", "shape": "C1-O2-C3-C4 -173°; O2-C3-C4-C5 70°; C3-C4-C5-O6 28°; C4-C5-N7-C8 144°; N7-C8-S9-H18 -2°", "energy_above_the_lowest_kcal_per_mol": 0.24}
{"conformer": "3", "shape": "C1-O2-C3-C4 176°; O2-C3-C4-C5 -57°; C3-C4-C5-O6 136°; C4-C5-N7-C8 137°; N7-C8-S9-H18 179°", "energy_above_the_lowest_kcal_per_mol": 0.60}
{"conformer": "4", "shape": "C1-O2-C3-C4 -180°; O2-C3-C4-C5 -180°; C3-C4-C5-O6 0°; C4-C5-N7-C8 180°; N7-C8-S9-H18 0°", "energy_above_the_lowest_kcal_per_mol": 0.69}
{"conformer": "5", "shape": "C1-O2-C3-C4 -171°; O2-C3-C4-C5 71°; C3-C4-C5-O6 24°; C4-C5-N7-C8 145°; N7-C8-S9-H18 179°", "energy_above_the_lowest_kcal_per_mol": 0.94}